Computed conformers (gas phase, atoms numbered as in the SMILES, hydrogens last, machine-learned potential, ±0.004 eV):

**C=C[C@@H](N/C=C/C(F)F)[N+](=O)[O-]**

conformer: shape | relative energy (eV)
- 1: C1-C2-C3-N4 17°; C2-C3-N4-C5 -173°; C3-N4-C5-C6 11°; C5-C6-C7-F8 125°; C2-C3-N10-O11 -97° | 0.000
- 2: C1-C2-C3-N4 132°; C2-C3-N4-C5 -178°; C3-N4-C5-C6 8°; C5-C6-C7-F8 121°; C2-C3-N10-O11 99° | 0.042
- 3: C1-C2-C3-N4 15°; C2-C3-N4-C5 -166°; C3-N4-C5-C6 -149°; C5-C6-C7-F8 118°; C2-C3-N10-O11 -102° | 0.042
- 4: C1-C2-C3-N4 -118°; C2-C3-N4-C5 -167°; C3-N4-C5-C6 -151°; C5-C6-C7-F8 -122°; C2-C3-N10-O11 -89° | 0.083
- 5: C1-C2-C3-N4 3°; C2-C3-N4-C5 -95°; C3-N4-C5-C6 19°; C5-C6-C7-F8 -123°; C2-C3-N10-O11 61° | 0.091

**C=C[C@@H](N/C=C\C(F)F)[N+](=O)[O-]**

- 1: C1-C2-C3-N4 14°; C2-C3-N4-C5 -167°; C3-N4-C5-C6 -156°; C5-C6-C7-F8 -120°; C2-C3-N10-O11 -104° | 0.000
- 2: C1-C2-C3-N4 135°; C2-C3-N4-C5 -172°; C3-N4-C5-C6 -157°; C5-C6-C7-F8 7°; C2-C3-N10-O11 94° | 0.041
- 3: C1-C2-C3-N4 13°; C2-C3-N4-C5 -169°; C3-N4-C5-C6 66°; C5-C6-C7-F8 144°; C2-C3-N10-O11 -109° | 0.113
- 4: C1-C2-C3-N4 120°; C2-C3-N4-C5 47°; C3-N4-C5-C6 164°; C5-C6-C7-F8 -118°; C2-C3-N10-O11 110° | 0.152

**CO[C@@]1(Cl)CC[C@@H](C)NC1**

- 1: C1-O2-C3-Cl4 -69°; O2 on C3 axial; Cl4 on C3 equatorial; C8 on C7 equatorial | 0.000
- 2: C1-O2-C3-Cl4 -71°; O2 on C3 axial; Cl4 on C3 equatorial; C8 on C7 equatorial | 0.097
- 3: C1-O2-C3-Cl4 68° | 0.271
- 4: C1-O2-C3-Cl4 -63° | 0.291
- 5: C1-O2-C3-Cl4 65° | 0.312

**CC(=O)C[C@@H](Nc1ccco1)C(=O)O**

- 1: C1-C2-C4-C5 -155°; C2-C4-C5-N6 -65°; C4-C5-N6-C7 -76°; C5-N6-C7-C8 125°; C4-C5-C12-O13 28°; hydrogen bond N6-H···O3 2.12 Å | 0.000
- 2: C1-C2-C4-C5 -155°; C2-C4-C5-N6 158°; C4-C5-N6-C7 -94°; C5-N6-C7-C8 -145°; C4-C5-C12-O13 -122°; hydrogen bond N6-H···O13 2.08 Å; hydrogen bond O14-H···O3 1.72 Å | 0.040
- 3: C1-C2-C4-C5 -175°; C2-C4-C5-N6 64°; C4-C5-N6-C7 51°; C5-N6-C7-C8 40°; C4-C5-C12-O13 27° | 0.052
- 4: C1-C2-C4-C5 144°; C2-C4-C5-N6 154°; C4-C5-N6-C7 -83°; C5-N6-C7-C8 9°; C4-C5-C12-O13 -139° | 0.086
- 5: C1-C2-C4-C5 111°; C2-C4-C5-N6 66°; C4-C5-N6-C7 -158°; C5-N6-C7-C8 -16°; C4-C5-C12-O13 77°; hydrogen bond N6-H···O3 2.09 Å | 0.090

**Cc1ccc(C[C@@H](C)OC(=O)CC(F)F)cc1**

- 1: C4-C5-C6-C7 -104°; C5-C6-C7-C8 70°; C6-C7-O9-C10 81°; C7-O9-C10-O11 1°; O9-C10-C12-C13 149° | 0.000
- 2: C4-C5-C6-C7 -105°; C5-C6-C7-C8 73°; C6-C7-O9-C10 80°; C7-O9-C10-O11 1°; O9-C10-C12-C13 132° | 0.003
- 3: C4-C5-C6-C7 93°; C5-C6-C7-C8 -59°; C6-C7-O9-C10 78°; C7-O9-C10-O11 1°; O9-C10-C12-C13 140° | 0.007
- 4: C4-C5-C6-C7 -84°; C5-C6-C7-C8 178°; C6-C7-O9-C10 148°; C7-O9-C10-O11 2°; O9-C10-C12-C13 140° | 0.023
- 5: C4-C5-C6-C7 73°; C5-C6-C7-C8 66°; C6-C7-O9-C10 156°; C7-O9-C10-O11 -1°; O9-C10-C12-C13 150° | 0.024

**NC(=O)/C(=N/O)c1cccc(S(=O)(=O)c2nnsc2Cl)c1**

- 1: H22-N1-C2-O3 177°; N1-C2-C4-N5 5°; C4-N5-O6-H24 177°; C2-C4-C7-C8 -133°; C10-C11-S12-O13 -169° | 0.000
- 2: H22-N1-C2-O3 -4°; N1-C2-C4-N5 -5°; C4-N5-O6-H24 -177°; C2-C4-C7-C8 132°; C10-C11-S12-O13 156° | 0.000
- 3: H22-N1-C2-O3 -4°; N1-C2-C4-N5 -6°; C4-N5-O6-H24 -177°; C2-C4-C7-C8 133°; C10-C11-S12-O13 29° | 0.003
- 4: H22-N1-C2-O3 -179°; N1-C2-C4-N5 -1°; C4-N5-O6-H24 -178°; C2-C4-C7-C8 -47°; C10-C11-S12-O13 -163° | 0.025
- 5: H22-N1-C2-O3 -179°; N1-C2-C4-N5 -3°; C4-N5-O6-H24 -177°; C2-C4-C7-C8 130°; C10-C11-S12-O13 124° | 0.048